Proton affinities, calculated (gas phase, 298.15 K, ±0.5 kcal/mol):

**C#Cc1ccc(C(=O)OC)cn1**

ion formed: atom; proton affinity (kcal/mol)
C#Cc1ccc(C(=O)OC)c[nH+]1: N; 221.3
C#Cc1ccc(C(=[OH+])OC)cn1: O; 197.2
C#Cc1ccc(C(=O)[OH+]C)cn1: O; 176.6

**NC(=O)CC(O)CC(=O)O**

NC(=[OH+])CC(O)CC(=O)O: O; 219.4